## Calculated bonds broken and formed (isolated molecules, 298.15 K, bond dissociation enthalpies in kcal/mol, ±0.6 kcal/mol)

C#CCNS(=O)(=O)c1cccc(C(=O)O)c1 + [H][H] -> C#CC + NS(=O)(=O)c1cccc(C(=O)O)c1: ΔH -16.8 kcal/mol
  broken: C-N in C#CCNS(=O)(=O)c1cccc(C(=O)O)c1 76.7, H-H in [H][H] 104.1
  formed: C-H in C#CC 91.5, N-H in NS(=O)(=O)c1cccc(C(=O)O)c1 106.1